Reaction enthalpies from bond strengths (calculated, gas phase, 298.15 K, bond dissociation enthalpies in kJ/mol, ±3 kJ/mol)

COC(=O)C1CCCC1c1ccccc1 + OO (hydrogen peroxide) -> O=C(O)C1CCCC1c1ccccc1 + COO (methyl hydroperoxide): ΔH -11.2 kJ/mol
  broken: C-O in COC(=O)C1CCCC1c1ccccc1 420.6, O-O in OO (hydrogen peroxide) 209.5
  formed: C-O in O=C(O)C1CCCC1c1ccccc1 457.0, O-O in COO (methyl hydroperoxide) 184.3